Distorted molecules, computed positions (Å), relaxed positions (Å), forces (meV/Å, ±9) and work on the way back, half of force times distance (meV). Atoms in the order of the SMILES, hydrogens last

CC(C)C1=C[C@@H]2CC[C@H]1C2

atom x y z x0 y0 z0 Fx Fy Fz work
C1 -1.902 -1.434 1.438 -1.874 -1.418 1.454 3553 1991 1188 75
C2 -1.259 -1.185 0.062 -1.259 -1.194 0.080 -974 -900 822 11
C3 -0.871 -2.530 -0.562 -0.873 -2.529 -0.558 -153 -34 -515 -1
C4 -0.131 -0.267 0.149 -0.082 -0.272 0.124 1441 525 -1692 55
C5 0.519 0.257 1.178 0.543 0.272 1.180 157 905 1558 10
C6 1.548 1.256 0.660 1.578 1.245 0.656 476 -732 216 11
C7 0.778 2.444 0.074 0.781 2.447 0.076 -531 62 267 0
C8 0.070 1.806 -1.168 0.054 1.818 -1.143 -1659 349 1387 33
C9 0.558 0.348 -1.138 0.545 0.343 -1.115 -737 412 2483 32
C10 1.987 0.540 -0.640 1.992 0.536 -0.642 357 -664 243 2
H11 -1.108 -1.864 2.144 -1.142 -1.866 2.130 -1064 399 -934 24
H12 -2.679 -2.086 1.376 -2.724 -2.095 1.388 -2287 -1800 -123 59
H13 -2.207 -0.477 1.907 -2.212 -0.482 1.896 -48 -549 -330 3
H14 -2.022 -0.727 -0.561 -2.014 -0.725 -0.564 -148 88 -314 0
H15 -0.438 -2.393 -1.565 -0.434 -2.391 -1.546 -25 -101 381 3
H16 -0.169 -3.081 0.068 -0.141 -3.042 0.066 78 194 -37 5
H17 -1.758 -3.163 -0.678 -1.745 -3.174 -0.661 88 131 6 0
H18 0.267 0.207 2.256 0.279 0.157 2.221 107 -174 -886 20
H19 2.331 1.528 1.383 2.371 1.521 1.346 -241 -106 -335 2
H20 1.480 3.227 -0.190 1.462 3.239 -0.239 10 191 -214 6
H21 0.065 2.856 0.809 0.093 2.865 0.807 266 -131 -380 4
H22 -1.055 1.923 -1.063 -1.029 1.882 -1.067 1253 -389 -200 25
H23 0.338 2.299 -2.064 0.356 2.302 -2.072 419 505 -999 9
H24 0.374 -0.181 -2.014 0.391 -0.198 -2.045 -108 -930 -1524 31
H25 2.560 1.190 -1.304 2.581 1.169 -1.308 137 -59 31 2
H26 2.518 -0.428 -0.465 2.505 -0.407 -0.462 -368 816 -95 11

Sum of the work: 432 meV. Energy above the relaxed shape: 429 meV

CC#C[C@@H]1C[C@H]1/C=C/Oc1ccccc1

atom x y z x0 y0 z0 Fx Fy Fz work
C1 -3.152 -5.163 2.680 -3.152 -5.163 2.680 -22 2 27 0
C2 -2.350 -4.092 2.095 -2.350 -4.092 2.095 -19 -24 14 0
C3 -1.686 -3.208 1.612 -1.686 -3.208 1.612 27 26 -22 0
C4 -0.907 -2.135 1.052 -0.907 -2.135 1.052 -15 3 18 0
C5 -0.494 -0.979 1.936 -0.494 -0.979 1.936 10 -1 -30 0
C6 -1.540 -0.765 0.887 -1.540 -0.765 0.887 -22 15 24 0
C7 -1.263 0.028 -0.330 -1.263 0.028 -0.330 13 0 -10 0
C8 -0.371 1.015 -0.364 -0.371 1.015 -0.364 51 34 34 0
O9 -0.215 1.789 -1.483 -0.215 1.789 -1.483 7 272 -204 0
C10 1.021 2.344 -1.690 1.021 2.344 -1.690 852 -1924 1297 0
C11 2.198 1.758 -1.236 2.198 1.758 -1.236 61 -354 203 0
C12 3.415 2.377 -1.509 3.415 2.377 -1.509 -28 20 -16 0
C13 3.460 3.559 -2.236 3.460 3.559 -2.236 460 116 -17 0
C14 2.274 4.126 -2.696 2.274 4.126 -2.696 2546 449 -72 0
C15 1.147 3.482 -2.391 1.055 3.525 -2.425 -6025 2544 -2085 367
H16 -4.120 -5.240 2.188 -4.120 -5.240 2.188 8 0 -3 0
H17 -2.645 -6.121 2.583 -2.645 -6.121 2.583 9 -6 -10 0
H18 -3.324 -4.981 3.740 -3.324 -4.981 3.740 5 1 -17 0
H19 -0.202 -2.414 0.282 -0.202 -2.414 0.282 11 -2 -11 0
H20 -0.812 -1.018 2.965 -0.812 -1.018 2.965 -8 -1 20 0
H21 0.491 -0.570 1.771 0.491 -0.570 1.771 -1 -3 0 0
H22 -2.559 -0.717 1.250 -2.559 -0.717 1.250 18 -2 -4 0
H23 -1.831 -0.192 -1.225 -1.831 -0.192 -1.225 -3 2 -10 0
H24 0.230 1.306 0.490 0.230 1.306 0.490 -20 -2 -23 0
H25 2.168 0.821 -0.699 2.168 0.821 -0.699 59 -20 27 0
H26 4.330 1.921 -1.159 4.330 1.921 -1.159 13 -6 6 0
H27 4.408 4.033 -2.445 4.408 4.033 -2.445 40 -31 16 0
H28 2.299 5.045 -3.265 2.299 5.045 -3.265 -187 -80 32 0
H29 0.124 3.953 -2.768 0.124 3.953 -2.768 2160 -1028 815 0

Sum of the work: 367 meV. Energy above the relaxed shape: 386 meV